Bonds broken and formed (computed, gas phase, 298.15 K, bond dissociation enthalpies in kJ/mol, ±3 kJ/mol):

CC(C)c1cc(Br)cc(C(C)(C)C)c1 + chlorine, ClCl → CC(C)(C)Cl + CC(C)c1cc(Cl)cc(Br)c1; broken C-C in CC(C)c1cc(Br)cc(C(C)(C)C)c1 413, Cl-Cl in chlorine, ClCl 242; formed C-Cl in CC(C)(C)Cl 357, C-Cl in CC(C)c1cc(Cl)cc(Br)c1 403; ΔH 655 - 760 = -105 kJ/mol